## Geometry of CC(=O)[C@@H]1OC[C@@]1(Cl)Oc1nnns1, C6H6ClN3O3S, calculated (gas phase, Å, at the energy minimum)

Rotational constants (GHz): 1.348, 0.317, 0.304

20
CC(=O)[C@@H]1OC[C@@]1(Cl)Oc1nnns1
C 1.9758 -0.7553 2.5778
C 2.0580 -0.0657 1.2526
O 3.0406 -0.0469 0.5492
C 0.8183 0.6598 0.7584
O -0.2819 0.7047 1.6799
C -1.2252 0.3283 0.6516
C -0.0685 -0.0447 -0.2778
Cl 0.2112 -1.7840 -0.4265
O 0.0005 0.5683 -1.5455
C -1.0313 0.3419 -2.3574
N -2.1459 -0.2363 -2.0058
N -3.0002 -0.2936 -3.0581
N -2.5830 0.2042 -4.1536
S -1.0143 0.8182 -3.9914
H 1.6927 -0.0385 3.3483
H 1.1894 -1.5088 2.5476
H 2.9332 -1.2108 2.8072
H 1.1059 1.6518 0.4019
H -1.7907 1.1853 0.2870
H -1.8847 -0.4778 0.9546